Bond strengths (computed, isolated molecules, 298.15 K, ±1.9 kJ/mol)

**CCc1cc(Br)on1**

| bond | radicals formed | bond dissociation enthalpy (kJ/mol) |
| --- | --- | --- |
| C-C | [CH3] + [CH2]c1cc(Br)on1 | 340.7 |
| C-Br | CCc1c[c]on1 + [Br] | 352.2 |
| C-H | C[CH]c1cc(Br)on1 + [H] | 377.2 |
| C-H | [CH2]Cc1cc(Br)on1 + [H] | 426.3 |
| C-C | [CH2]C + Brc1c[c]no1 | 455.5 |
| C-H | CCc1[c]c(Br)on1 + [H] | 509.9 |

**CCc1cc(C)on1**

| bond | radicals formed | bond dissociation enthalpy (kJ/mol) |
| --- | --- | --- |
| C-C | [CH3] + [CH2]c1cc(C)on1 | 338.4 |
| C-H | C[CH]c1cc(C)on1 + [H] | 376.1 |
| C-H | [CH2]c1cc(CC)no1 + [H] | 376.8 |
| C-H | [CH2]Cc1cc(C)on1 + [H] | 425.8 |
| C-C | [CH2]C + Cc1c[c]no1 | 452.8 |
| C-C | CCc1c[c]on1 + [CH3] | 468.5 |
| C-H | CCc1[c]c(C)on1 + [H] | 505.3 |